**Conformers of CC(=O)CN[C@H](CCl)C(=O)O (calculated, gas phase, atoms numbered as in the SMILES, hydrogens last, ±0.1 kcal/mol)**

conformer	shape	energy above the lowest (kcal/mol)
1	C1-C2-C4-N5 166°; C2-C4-N5-C6 158°; C4-N5-C6-C7 -156°; N5-C6-C7-Cl8 64°; N5-C6-C9-O10 -163°; hydrogen bond O11-H···N5 1.92 Å	0.00
2	C1-C2-C4-N5 -165°; C2-C4-N5-C6 -165°; C4-N5-C6-C7 43°; N5-C6-C7-Cl8 55°; N5-C6-C9-O10 157°; hydrogen bond O11-H···N5 1.94 Å	0.26
3	C1-C2-C4-N5 -171°; C2-C4-N5-C6 72°; C4-N5-C6-C7 -165°; N5-C6-C7-Cl8 63°; N5-C6-C9-O10 -159°; hydrogen bond O11-H···N5 1.95 Å	0.50
4	C1-C2-C4-N5 166°; C2-C4-N5-C6 161°; C4-N5-C6-C7 -79°; N5-C6-C7-Cl8 -55°; N5-C6-C9-O10 167°; hydrogen bond O11-H···N5 1.92 Å	0.81
5	C1-C2-C4-N5 165°; C2-C4-N5-C6 -87°; C4-N5-C6-C7 -176°; N5-C6-C7-Cl8 69°; N5-C6-C9-O10 -86°	2.15